## Reaction energies, computed (gas phase, 298.15 K, ±0.7 kcal/mol)

| reaction | type | heat of reaction (kcal/mol) |
| --- | --- | --- |
| N=C(O)Cc1ccncc1 + methane, C → CCc1ccncc1 + N=CO | exchange of groups with methane | 7.9 |
| N=C(O)Cc1ccncc1 + chlorine, ClCl → N=C(O)Cc1ccncc1Cl + hydrogen chloride, Cl | chlorination of the aromatic ring | -28.7 |
| N=C(O)Cc1ccncc1 + nitric acid, O[N+](=O)[O-] → N=C(O)Cc1ccnc([N+](=O)[O-])c1 + water, O | nitration of the aromatic ring with nitric acid | -28.0 |
| N=C(O)Cc1ccncc1 + hydrogen, [H][H] → NC(O)Cc1ccncc1 | hydrogenation of the C=N bond | -13.4 |
| N=C(O)Cc1ccncc1 + nitric acid, O[N+](=O)[O-] → N=C(O)Cc1ccncc1[N+](=O)[O-] + water, O | nitration of the aromatic ring with nitric acid | -25.2 |
| N=C(O)Cc1ccncc1 + chlorine, ClCl → N=C(O)C(Cl)c1ccncc1 + hydrogen chloride, Cl | chlorination of a saturated carbon | -25.5 |
| N=C(O)Cc1ccncc1 + chlorine, ClCl → N=C(O)Cc1ccnc(Cl)c1 + hydrogen chloride, Cl | chlorination of the aromatic ring | -30.5 |
| N=C(O)Cc1ccncc1 + methane, C → CC(=N)O + Cc1ccncc1 | exchange of groups with methane | 1.7 |
| CC(C)CC(=O)Br + methane, C → propane, CCC + CCC(=O)Br | exchange of groups with methane | 4.2 |
| CC(C)CC(=O)Br + hydrogen chloride, Cl → CC(C)CC(=O)Cl + hydrogen bromide, Br | exchange of bromine for chlorine | 1.0 |
| CC(C)CC(=O)Br + chlorine, ClCl → CC(C)(Cl)CC(=O)Br + hydrogen chloride, Cl | chlorination of a saturated carbon | -31.4 |
| CC(C)CC(=O)Br + methane, C → CC(=O)Br + isobutane, CC(C)C | exchange of groups with methane | 3.0 |
| CC(C)CC(=O)Br + chlorine, ClCl → CC(CCl)CC(=O)Br + hydrogen chloride, Cl | chlorination of a saturated carbon | -28.7 |
| Cc1ccc(CC(=O)Br)cc1 + chlorine, ClCl → Cc1ccc(CC(=O)Br)cc1Cl + hydrogen chloride, Cl | chlorination of the aromatic ring | -29.9 |
| Cc1ccc(CC(=O)Br)cc1 + chlorine, ClCl → O=C(Br)Cc1ccc(CCl)cc1 + hydrogen chloride, Cl | chlorination of a saturated carbon | -26.9 |
| Cc1ccc(CC(=O)Br)cc1 + nitric acid, O[N+](=O)[O-] → Cc1ccc(CC(=O)Br)c([N+](=O)[O-])c1 + water, O | nitration of the aromatic ring with nitric acid | -28.5 |
| Cc1ccc(CC(=O)Br)cc1 + hydrogen chloride, Cl → Cc1ccc(CC(=O)Cl)cc1 + hydrogen bromide, Br | exchange of bromine for chlorine | 1.2 |
| Cc1ccc(CC(=O)Br)cc1 + chlorine, ClCl → Cc1ccc(C(Cl)C(=O)Br)cc1 + hydrogen chloride, Cl | chlorination of a saturated carbon | -25.1 |
| Cc1ccc(CC(=O)Br)cc1 + nitric acid, O[N+](=O)[O-] → Cc1ccc(CC(=O)Br)cc1[N+](=O)[O-] + water, O | nitration of the aromatic ring with nitric acid | -27.7 |
| Cc1ccc(CC(=O)Br)cc1 + methane, C → CC(=O)Br + Cc1ccc(C)cc1 | exchange of groups with methane | 2.0 |
| Cc1ccc(CC(=O)Br)cc1 + chlorine, ClCl → Cc1ccc(CC(=O)Br)c(Cl)c1 + hydrogen chloride, Cl | chlorination of the aromatic ring | -29.9 |
| N#CCC(=O)Br + hydrogen chloride, Cl → N#CCC(=O)Cl + hydrogen bromide, Br | exchange of bromine for chlorine | 0.8 |
| N#CCC(=O)Br + water, O → NC(=O)CC(=O)Br | addition of water to the C≡N bond | -22.0 |
| N#CCC(=O)Br + methane, C → acetonitrile, CC#N + CC(=O)Br | exchange of groups with methane | -5.5 |
| N#CCC(=O)Br + chlorine, ClCl → N#CC(Cl)C(=O)Br + hydrogen chloride, Cl | chlorination of a saturated carbon | -18.5 |
| N#CCC(=O)Br + methane, C → hydrogen cyanide, C#N + CCC(=O)Br | exchange of groups with methane | 2.0 |
| N#Cc1ccc(CC(=O)Br)cc1 + chlorine, ClCl → N#Cc1ccc(CC(=O)Br)cc1Cl + hydrogen chloride, Cl | chlorination of the aromatic ring | -26.9 |
| N#Cc1ccc(CC(=O)Br)cc1 + methane, C → hydrogen cyanide, C#N + Cc1ccc(CC(=O)Br)cc1 | exchange of groups with methane | 7.9 |
| N#Cc1ccc(CC(=O)Br)cc1 + chlorine, ClCl → N#Cc1ccc(C(Cl)C(=O)Br)cc1 + hydrogen chloride, Cl | chlorination of a saturated carbon | -24.3 |
| N#Cc1ccc(CC(=O)Br)cc1 + chlorine, ClCl → N#Cc1ccc(CC(=O)Br)c(Cl)c1 + hydrogen chloride, Cl | chlorination of the aromatic ring | -28.6 |
| N#Cc1ccc(CC(=O)Br)cc1 + methane, C → CCc1ccc(C#N)cc1 + O=CBr | exchange of groups with methane | 9.1 |
| N#Cc1ccc(CC(=O)Br)cc1 + water, O → NC(=O)c1ccc(CC(=O)Br)cc1 | addition of water to the C≡N bond | -18.0 |
| N#Cc1ccc(CC(=O)Br)cc1 + hydrogen chloride, Cl → N#Cc1ccc(CC(=O)Cl)cc1 + hydrogen bromide, Br | exchange of bromine for chlorine | 1.1 |
| N#Cc1ccc(CC(=O)Br)cc1 + nitric acid, O[N+](=O)[O-] → N#Cc1ccc(CC(=O)Br)cc1[N+](=O)[O-] + water, O | nitration of the aromatic ring with nitric acid | -22.7 |
| Nc1ccc(CC(=O)Br)cc1 + nitric acid, O[N+](=O)[O-] → Nc1ccc(CC(=O)Br)c([N+](=O)[O-])c1 + water, O | nitration of the aromatic ring with nitric acid | -28.7 |
| Nc1ccc(CC(=O)Br)cc1 + hydrogen chloride, Cl → Nc1ccc(CC(=O)Cl)cc1 + hydrogen bromide, Br | exchange of bromine for chlorine | 1.2 |
| Nc1ccc(CC(=O)Br)cc1 + methane, C → CC(=O)Br + Cc1ccc(N)cc1 | exchange of groups with methane | 2.6 |
| Nc1ccc(CC(=O)Br)cc1 + chlorine, ClCl → Nc1ccc(C(Cl)C(=O)Br)cc1 + hydrogen chloride, Cl | chlorination of a saturated carbon | -25.4 |
| Nc1ccc(CC(=O)Br)cc1 + chlorine, ClCl → Nc1ccc(CC(=O)Br)c(Cl)c1 + hydrogen chloride, Cl | chlorination of the aromatic ring | -29.9 |
| Nc1ccc(CC(=O)Br)cc1 + nitric acid, O[N+](=O)[O-] → Nc1ccc(CC(=O)Br)cc1[N+](=O)[O-] + water, O | nitration of the aromatic ring with nitric acid | -31.6 |
| Nc1ccc(CC(=O)Br)cc1 + methane, C → CCc1ccc(N)cc1 + O=CBr | exchange of groups with methane | 11.5 |
| Nc1ccc(CC(=O)Br)cc1 + chlorine, ClCl → Nc1ccc(CC(=O)Br)cc1Cl + hydrogen chloride, Cl | chlorination of the aromatic ring | -30.2 |